## Isomers (calculated, isolated molecules, 298.15 K)

### C6H12N2O2 (±1.9 kJ/mol)

isomer,enthalpy above the lowest of these (kJ/mol)
NC[C@@H](NC1CC1)C(=O)O,185
CC(=O)OC(=N)CN(C)C,164
NN1CCC(C(=O)O)CC1,157
CCOC(=N)CNC(C)=O,104
NC[C@@H]1C[C@H](C(N)=O)CO1,97
NC[C@@H]1CCN(C(=O)O)C1,59
NC(=O)[C@@H]1CCC[C@H](N)O1,58
CC(C)(C)NC(=O)NC=O,0

### C5H10N2 (±0.7 kJ/mol)

isomer,enthalpy above the lowest of these (kJ/mol)
N/C=C(/N)C1CC1,13
N/C=C(\N)C1CC1,0

### C7H9Cl (±0.8 kJ/mol)

isomer,enthalpy above the lowest of these (kJ/mol)
C#CC[C@@H]1CC[C@@H]1Cl,6
C#CC[C@@H]1CC[C@H]1Cl,0

### C12H16F3N5O3 (±4 kJ/mol)

isomer,enthalpy above the lowest of these (kJ/mol)
NC(=O)[C@@H]1C[C@@H]2OC[C@@H]2[C@@]1(CCCc1nnn[nH]1)OC(F)(F)F,116
N[C@@]1(C(F)(F)F)CC[C@@H]2CC[C@]2(NCc2nc(C(=O)O)n[nH]2)O1,0

### C8H11F3O (±0.9 kJ/mol)

isomer,enthalpy above the lowest of these (kJ/mol)
FC(F)(F)/C=C\OCC1CCC1,14
FC(F)(F)/C=C/OCC1CCC1,0

### C14H19N3O2S (±4 kJ/mol)

isomer,enthalpy above the lowest of these (kJ/mol)
C#COCn1nccc1SCC(=O)NC1CCCCC1,192
O=C(OC1CNNC1)[C@@]12CCC[C@@H]1CCc1ncsc12,5
CS(=O)(=O)[C@@]12NCC[C@@H]1CC[C@@H]2/N=C/c1ccccn1,0